**Reaction thermochemistry, computed (gas phase, 298.15 K, from a machine-learned potential, ±1 kcal/mol)**

reaction: reaction enthalpy (kcal/mol) | Gibbs energy of reaction (kcal/mol)
- COCc1c(C)cccc1CC(N)(F)Cc1ncon1 + nitric acid, O[N+](=O)[O-] → COCc1c(CC(N)(F)Cc2ncon2)ccc([N+](=O)[O-])c1C + water, O: -25.8 | -23.8
- COCc1cc(O)c2c(F)cncc2n1 + methane, C → dimethyl ether, COC + Cc1cc(O)c2c(F)cncc2n1: 4.2 | 2.2